# Calculated vibrations (isolated molecules, harmonic)

## C#C[C@@H]1[C@@H](O)C[C@]2(S(=O)(=O)NC3NCCCN3)CCC[C@@H]12, C14H23N3O3S

Vibrational wavenumbers, cm⁻¹: 25, 42, 62, 72, 110, 126, 150, 155, 184, 190, 204, 217, 244, 264, 269, 306, 327, 338, 357, 371, 393, 407, 425, 451, 479, 493, 512, 527, 529, 577, 581, 591, 602, 645, 649, 663, 686, 691, 721, 773, 848, 853, 855, 857, 874, 889, 898, 917, 935, 971, 976, 987, 996, 1008, 1014, 1021, 1053, 1081, 1084, 1098, 1123, 1142, 1146, 1156, 1166, 1172, 1177, 1186, 1189, 1210, 1225, 1226, 1254, 1266, 1270, 1283, 1290, 1306, 1308, 1330, 1334, 1338, 1341, 1353, 1363, 1372, 1377, 1387, 1394, 1398, 1429, 1443, 1465, 1481, 1488, 1493, 1495, 1502, 1508, 1511, 1515, 1521, 2173, 2955, 2970, 2976, 3041, 3043, 3055, 3058, 3073, 3075, 3082, 3093, 3101, 3102, 3107, 3112, 3126, 3132, 3140, 3464, 3474, 3515, 3546, 3766
Zero-point energy: 991.3 kJ/mol
Entropy at 298.15 K (vibrations below 60 cm^-1 counted as 60): 587.0 J/(mol K)
Rotational constants (GHz): 0.555, 0.203, 0.167

## C#C[C@@H]1[C@H](O)N[C@H](COC(F)(F)F)N1C, C8H11F3N2O2

Vibrational wavenumbers, cm⁻¹: 14, 30, 46, 97, 122, 136, 147, 174, 208, 233, 288, 333, 341, 366, 408, 439, 442, 446, 507, 535, 578, 625, 633, 649, 664, 674, 719, 752, 799, 850, 899, 922, 966, 1007, 1053, 1065, 1092, 1113, 1138, 1154, 1175, 1192, 1228, 1263, 1267, 1279, 1296, 1304, 1320, 1333, 1368, 1373, 1406, 1436, 1448, 1466, 1485, 1505, 1508, 1519, 2184, 2913, 2942, 2962, 3063, 3091, 3121, 3127, 3138, 3462, 3559, 3771
Zero-point energy: 521.4 kJ/mol
Entropy at 298.15 K (vibrations below 60 cm^-1 counted as 60): 504.0 J/(mol K)
Rotational constants (GHz): 1.081, 0.341, 0.332